# Bond dissociation enthalpies of Oc1cocn1, computed (gas phase, 298.15 K, ±0.018 eV)

bond: radicals formed, bond dissociation enthalpy (eV)
O-H: [O]c1cocn1 + [H] (hydrogen atom), 3.630
C-O: [OH] (hydroxyl radical) + [c]1cocn1, 5.108
C-H: Oc1co[c]n1 + [H] (hydrogen atom), 5.169
C-H: Oc1[c]ocn1 + [H] (hydrogen atom), 5.353